## Reaction enthalpies from bond strengths (calculated, gas phase, 298.15 K, bond dissociation enthalpies in kJ/mol, ±3 kJ/mol)

CC(=O)OC=C=Cc1ccc(Cl)cc1 + ammonia, N → methylamine, CN + O=COC=C=Cc1ccc(Cl)cc1
Broken: C-C in CC(=O)OC=C=Cc1ccc(Cl)cc1 398, N-H in ammonia, N 449
Formed: C-N in methylamine, CN 352, C-H in O=COC=C=Cc1ccc(Cl)cc1 416
ΔH = 847 - 768 = 79 kJ/mol